## Conformers, calculated (gas phase, atoms numbered as in the SMILES, hydrogens last, machine-learned potential, ±0.004 eV)

### C=C[C@@H](OC/C=C/[S@@](C)=O)P(C)C

conformer: shape | energy above the lowest (eV)
- 1: C1-C2-C3-O4 -14°; C2-C3-O4-C5 -87°; C3-O4-C5-C6 -81°; O4-C5-C6-C7 -8°; C6-C7-S8-C9 -119° | 0.000
- 2: C1-C2-C3-O4 134°; C2-C3-O4-C5 -84°; C3-O4-C5-C6 -81°; O4-C5-C6-C7 -8°; C6-C7-S8-C9 -119° | 0.005
- 3: C1-C2-C3-O4 -17°; C2-C3-O4-C5 -79°; C3-O4-C5-C6 176°; O4-C5-C6-C7 -4°; C6-C7-S8-C9 -118° | 0.019
- 4: C1-C2-C3-O4 139°; C2-C3-O4-C5 -154°; C3-O4-C5-C6 82°; O4-C5-C6-C7 4°; C6-C7-S8-C9 -119° | 0.024
- 5: C1-C2-C3-O4 -13°; C2-C3-O4-C5 -81°; C3-O4-C5-C6 176°; O4-C5-C6-C7 -126°; C6-C7-S8-C9 -118° | 0.031

### C=C[C@@H](OC/C=C/[S@](C)=O)P(C)C

- 1: C1-C2-C3-O4 -13°; C2-C3-O4-C5 -81°; C3-O4-C5-C6 175°; O4-C5-C6-C7 -1°; C6-C7-S8-C9 118° | 0.000
- 2: C1-C2-C3-O4 134°; C2-C3-O4-C5 -83°; C3-O4-C5-C6 -83°; O4-C5-C6-C7 -4°; C6-C7-S8-C9 120° | 0.047
- 3: C1-C2-C3-O4 -6°; C2-C3-O4-C5 -150°; C3-O4-C5-C6 80°; O4-C5-C6-C7 7°; C6-C7-S8-C9 119° | 0.064
- 4: C1-C2-C3-O4 -18°; C2-C3-O4-C5 -78°; C3-O4-C5-C6 176°; O4-C5-C6-C7 2°; C6-C7-S8-C9 119° | 0.076
- 5: C1-C2-C3-O4 -14°; C2-C3-O4-C5 -79°; C3-O4-C5-C6 172°; O4-C5-C6-C7 128°; C6-C7-S8-C9 119° | 0.078

### C=C[C@@H](OC/C=C\[S@](C)=O)P(C)C

- 1: C1-C2-C3-O4 -14°; C2-C3-O4-C5 -76°; C3-O4-C5-C6 -70°; O4-C5-C6-C7 119°; C6-C7-S8-C9 -116° | 0.000
- 2: C1-C2-C3-O4 -14°; C2-C3-O4-C5 -76°; C3-O4-C5-C6 -67°; O4-C5-C6-C7 123°; C6-C7-S8-C9 -111° | 0.000
- 3: C1-C2-C3-O4 -11°; C2-C3-O4-C5 -77°; C3-O4-C5-C6 -173°; O4-C5-C6-C7 -121°; C6-C7-S8-C9 128° | 0.029
- 4: C1-C2-C3-O4 128°; C2-C3-O4-C5 -70°; C3-O4-C5-C6 -177°; O4-C5-C6-C7 157°; C6-C7-S8-C9 120° | 0.034
- 5: C1-C2-C3-O4 130°; C2-C3-O4-C5 -69°; C3-O4-C5-C6 -177°; O4-C5-C6-C7 170°; C6-C7-S8-C9 118° | 0.047

### CN[C@@H]1C[C@@H]2O[C@@H](CC[C@H]3CNC[C@H](NO)C3)CC[C@H]2N1

- 1: C1-N2-C3-C4 71°; O6-C7-C8-C9 67°; C7-C8-C9-C10 -166°; C8-C9-C10-C11 73°; C13-C14-N15-O16 75° | 0.000
- 2: C1-N2-C3-C4 -179°; O6-C7-C8-C9 -168°; C7-C8-C9-C10 -180°; C8-C9-C10-C11 176°; C13-C14-N15-O16 -179° | 0.016
- 3: C1-N2-C3-C4 -171°; O6-C7-C8-C9 -175°; C7-C8-C9-C10 54°; C8-C9-C10-C11 59°; C13-C14-N15-O16 76° | 0.018
- 4: C1-N2-C3-C4 -178°; O6-C7-C8-C9 -43°; C7-C8-C9-C10 -53°; C8-C9-C10-C11 175°; C13-C14-N15-O16 51° | 0.024
- 5: C1-N2-C3-C4 -57°; O6-C7-C8-C9 -59°; C7-C8-C9-C10 174°; C8-C9-C10-C11 64°; C13-C14-N15-O16 76° | 0.062